## Computed geometry (gas phase, Å, at the energy minimum)

### C=C(C)[C@@H]1O[C@@H]1c1ccccc1, C11H12O

Rotational constants (GHz): 1.602, 0.658, 0.641

24
C11H12O
H 2.61 -0.17 -1.67
O 2.42 -0.20 0.43
H 0.78 -1.18 -3.27
H -2.55 2.93 0.43
H -3.26 1.42 2.25
H 0.50 -0.64 2.00
C 0.12 -1.28 -2.40
C 0.92 -1.44 -1.14
C -2.29 1.30 1.80
H -1.74 -0.36 3.05
C 1.88 -0.35 -0.88
C -0.18 0.13 1.66
C -1.43 0.30 2.24
H 0.09 -3.27 -0.51
C 1.54 0.82 -0.04
C -1.89 2.14 0.77
C 0.79 -2.47 -0.31
H 2.04 1.75 -0.28
H 1.39 -2.54 0.59
H -0.49 -0.38 -2.35
H -0.32 2.65 -0.60
C -0.63 1.99 0.19
H -0.53 -2.13 -2.56
C 0.22 0.97 0.62

### C=C(C)[C@@H]1O[C@H]1c1ccccc1, C11H12O

Rotational constants (GHz): 2.467, 0.464, 0.441

24
C11H12O
H -1.55 -0.27 3.95
H 0.02 -2.31 -2.95
C 2.77 -0.47 -1.90
C -0.56 -0.24 -0.59
C 0.98 -1.82 -2.99
H -0.88 -1.39 1.83
C -1.30 1.76 0.68
H -1.91 3.45 1.86
H 3.28 -0.56 -2.85
C -1.67 2.39 1.86
H 1.55 -1.87 -3.91
H -2.06 2.14 3.96
C -1.76 1.66 3.04
C -0.99 0.40 0.67
H 3.42 -0.90 -1.13
C 1.45 -1.17 -1.93
H 1.21 -1.20 0.25
H -1.24 2.33 -0.24
O -0.63 -1.67 -0.66
C -1.47 0.30 3.03
C -1.09 -0.33 1.85
H -0.87 0.25 -1.51
C 0.66 -1.07 -0.68
H 2.65 0.59 -1.66

### C=C[C@@H]1O[C@@H]1C, C5H8O

Rotational constants (GHz): 5.924, 2.988, 2.546

14
C5H8O
H 2.22 -0.65 1.95
O -1.11 0.99 0.53
C 1.31 -0.20 1.57
C 0.13 1.14 -0.17
C -0.99 0.40 -0.77
H -1.55 0.93 -1.53
H 2.24 0.59 -0.15
C 1.32 0.48 0.42
H -0.72 -1.44 -1.82
H -2.08 -1.43 -0.70
C -1.05 -1.10 -0.84
H -0.43 -1.55 -0.08
H 0.40 -0.29 2.14
H 0.31 2.14 -0.54

### C=C[C@@H]1O[C@@H]1C(=O)O, C5H6O3

Rotational constants (GHz): 3.624, 1.410, 1.262

14
C5H6O3
C 0.83 -0.87 1.36
H -0.10 -0.37 -1.95
C 0.57 -1.23 -0.06
H -0.95 1.88 -2.20
H 2.27 -0.55 2.51
H 1.36 -1.78 -0.55
H -1.69 2.78 -0.77
H -1.24 0.84 0.68
O 2.16 -0.82 1.59
C -0.96 0.84 -0.37
O 0.01 -0.64 2.20
C -1.22 1.89 -1.16
C -0.30 -0.36 -0.89
O -0.75 -1.62 -0.38

### C=C[C@@H]1O[C@H]1COC, C6H10O2

Rotational constants (GHz): 7.192, 0.913, 0.861

18
C6H10O2
H 1.90 4.04 -0.44
C 0.80 0.78 -0.20
C 1.92 2.98 -0.28
C -1.65 -2.53 -0.33
H -1.83 -1.77 -1.09
O 0.01 0.01 -1.13
C 0.82 2.24 -0.43
H -1.31 0.69 0.38
C -0.33 -1.16 1.05
H 2.86 2.53 0.01
H -2.50 -3.20 -0.27
H -0.23 -0.90 2.10
H -0.12 2.68 -0.73
H 1.76 0.33 0.04
H -0.76 -3.11 -0.62
H 0.56 -1.73 0.74
C -0.42 0.09 0.24
O -1.49 -1.96 0.95

### C=C[C@@H]1O[C@H]1N, C4H7NO

Rotational constants (GHz): 10.623, 2.215, 2.082

13
C4H7NO
C 0.31 0.41 0.39
C 1.25 -0.73 0.44
N -1.12 1.79 -1.14
H -1.05 2.50 -0.43
H -0.15 -2.19 1.00
H -0.80 -0.27 -1.38
H 0.67 1.34 0.82
H 2.29 -0.50 0.22
C 0.88 -1.97 0.76
H -2.08 1.75 -1.47
O -1.07 0.13 0.68
C -0.71 0.53 -0.65
H 1.60 -2.78 0.78